Enthalpies of isomers (calculated, isolated molecules, 298.15 K):

**C10H13ClOS2 (±0.6 kcal/mol)**

isomer,ΔH relative to the lowest isomer listed (kcal/mol)
COCCSSCc1ccc(Cl)cc1,7.9
COc1ccc(CSSCCCl)cc1,2.8
C[C@H]1S[C@H](Cl)C[C@H]1[C@@H](O)c1cccs1,0.0

**C5H9ClFNO (±0.19 kcal/mol)**

isomer,ΔH relative to the lowest isomer listed (kcal/mol)
CO/C(CCF)=N\CCl,4.8
CO/C(CCF)=N/CCl,0.0

**C6H3BrF3N (±0.5 kcal/mol)**

isomer,ΔH relative to the lowest isomer listed (kcal/mol)
FC(F)(F)c1ccc(Br)cn1,1.1
FC(F)(F)c1ccc(Br)nc1,0.0

**C11H15N3 (±0.2 kcal/mol)**

isomer,ΔH relative to the lowest isomer listed (kcal/mol)
c1nnnc2c1C[C@H]1CCCC[C@@H]1C2,0.0
c1nnnc2c1C[C@H]1CCCC[C@H]1C2,7.7

**C11H10ClF3 (±0.7 kcal/mol)**

isomer,ΔH relative to the lowest isomer listed (kcal/mol)
C/C(=C/c1ccc(C(F)(F)F)cc1)CCl,0.0
FC(F)(F)c1ccc([C@H]2C[C@@H]2CCl)cc1,9.0

**C10H11NO2 (±0.2 kcal/mol)**

isomer,ΔH relative to the lowest isomer listed (kcal/mol)
O=C[C@H](C[C@@H]1CO1)c1ccncc1,0.0
O=C[C@H](C[C@H]1CO1)c1ccncc1,1.5

**C12H11FO2S (±0.7 kcal/mol)**

isomer,ΔH relative to the lowest isomer listed (kcal/mol)
Cc1cc2cccc(F)c2cc1S(C)(=O)=O,1.2
OC(O)(Cc1ccc(F)cc1)c1cccs1,0.0

**C11H11ClF3N (±0.3 kcal/mol)**

isomer,ΔH relative to the lowest isomer listed (kcal/mol)
CN(/C=C\c1ccc(C(F)(F)F)cc1)CCl,4.1
CN(/C=C/c1ccc(C(F)(F)F)cc1)CCl,0.0